Calculated enthalpies of isomers (isolated molecules, 298.15 K, machine-learned potential, ±0.2 kcal/mol):

C11H19ClN2OSSi

{"isomer": "C[Si](C)(C)N1CCC[C@@H]1[C@H](Cl)c1ncc(S)o1", "relative_enthalpy_kcal_per_mol": 0.5}
{"isomer": "C[Si](C)(C)N1CCC[C@@H]1[C@@H](Cl)c1ncc(S)o1", "relative_enthalpy_kcal_per_mol": 0.0}

C8H14BrNO

{"isomer": "CC(=O)[C@@H]1CC[C@H](Br)C[C@@H]1N", "relative_enthalpy_kcal_per_mol": 1.8}
{"isomer": "CC(=O)[C@@H]1CC[C@@H](Br)C[C@@H]1N", "relative_enthalpy_kcal_per_mol": 0.5}
{"isomer": "CC(=O)[C@@H]1CC[C@H](Br)C[C@H]1N", "relative_enthalpy_kcal_per_mol": 0.4}
{"isomer": "CC(=O)[C@@H]1CC[C@@H](Br)C[C@H]1N", "relative_enthalpy_kcal_per_mol": 0.0}

C2H4N2O4

{"isomer": "O=N[C@@H](CO)[N+](=O)[O-]", "relative_enthalpy_kcal_per_mol": 142.4}
{"isomer": "O=[N+]([O-])C/C(O)=N/O", "relative_enthalpy_kcal_per_mol": 112.2}
{"isomer": "NC(=O)CO[N+](=O)[O-]", "relative_enthalpy_kcal_per_mol": 97.5}
{"isomer": "NN(C(=O)O)C(=O)O", "relative_enthalpy_kcal_per_mol": 0.0}

C6H7N3S

{"isomer": "C1C[C@@H]2c3nsnc3N[C@@H]12", "relative_enthalpy_kcal_per_mol": 26.7}
{"isomer": "C1C[C@H]2Nc3nsnc3[C@@H]12", "relative_enthalpy_kcal_per_mol": 0.0}